Reaction enthalpies from bond strengths, calculated (isolated molecules, 298.15 K, bond dissociation enthalpies in kJ/mol, from a machine-learned potential, ±2 kJ/mol):

O=NOCC(F)(F)F + hydrogen peroxide, OO -> OC(F)(F)F + O=NOCO
Broken: C-C in O=NOCC(F)(F)F 396.3, O-O in hydrogen peroxide, OO 209.5
Formed: C-O in OC(F)(F)F 479.6, C-O in O=NOCO 407.6
ΔH = 605.8 - 887.2 = -281.4 kJ/mol